Computed interaction energies (gas phase, molecules kept rigid in the shapes that they have in contact, zero with the same shapes far apart, machine-learned potential, ±0.4 kJ/mol)

C/N=C/CO and CC(C)=O, O···C:

distance (Å)  interaction energy (kJ/mol)
2.97          -6
3.17          -14
3.37          -15
3.57          -14
3.77          -13
4.07          -10
4.37          -7
4.87          -5
5.37          -3
6.37          -2
7.37          -1
9.37          0

S[C@@H]1CCN=N1 and c1cnc[nH]1, S···N:

distance (Å)  interaction energy (kJ/mol)
3.07          -25
3.27          -35
3.47          -38
3.67          -36
3.87          -33
4.17          -28
4.47          -22
4.97          -15
5.47          -11
6.47          -5
7.47          -3
9.47          -1

Br[C@@H]1C=N1 and CN, Br···C:

distance (Å)  interaction energy (kJ/mol)
3.76          -14
3.96          -23
4.16          -25
4.36          -24
4.56          -21
4.86          -17
5.16          -13
5.66          -8
6.16          -5
7.16          -2
8.16          -1
10.16         -1

C=CC(=C)[SiH3] and C1CCOC1, C···O:

distance (Å)  interaction energy (kJ/mol)
3.02          -9
3.22          -15
3.42          -17
3.62          -16
3.82          -14
4.12          -11
4.42          -9
4.92          -5
5.42          -3
6.42          -1
7.42          -1
9.42          0

c1ccoc1 and Fc1ccccc1, C···C:

distance (Å)  interaction energy (kJ/mol)
3.03          -4
3.23          -11
3.43          -13
3.63          -12
3.83          -10
4.13          -8
4.43          -5
4.93          -3
5.43          -2
6.43          -1
7.43          0
9.43          0

C=CCC(=C)O and O=c1cc[nH]c(=O)[nH]1, H···O:

distance (Å)  interaction energy (kJ/mol)
1.44          -25
1.64          -51
1.84          -57
2.04          -54
2.24          -47
2.54          -37
2.84          -27
3.34          -16
3.84          -10
4.84          -4
5.84          -2
7.84          -1